# Computed electron affinities of radicals (gas phase, 298.15 K, ±3 kJ/mol)

radical: anion; electron affinity (kJ/mol)
[CH2]C(=O)ON=Cc1ncnc(C=O)n1: [CH2-]C(=O)ON=Cc1ncnc(C=O)n1; 246
[CH2]C(=O)ONc1ccc(C(O)=Nc2cccnc2)cc1: [CH2-]C(=O)ONc1ccc(C(O)=Nc2cccnc2)cc1; 244
CC(=O)O[N]c1ccc(C(O)=Nc2cccnc2)cc1: CC(=O)O[N-]c1ccc(C(O)=Nc2cccnc2)cc1; 253
CC(=O)ONc1ccc(C([O])=Nc2cccnc2)cc1: CC(=O)ONc1ccc(C([O-])=Nc2cccnc2)cc1; 304